Calculated reaction energies (isolated molecules, 298.15 K, ±3 kJ/mol):

| reaction | type | heat of reaction (kJ/mol) | Gibbs energy of reaction (kJ/mol) |
| --- | --- | --- | --- |
| CC(C)(C)C1CC(C(=O)O)CCC1=O + ClCl → CC(C)(CCl)C1CC(C(=O)O)CCC1=O + Cl | chlorination of a saturated carbon | -124 | -122 |
| CC(C)(C)C1CC(C(=O)O)CCC1=O + [H][H] → CC(C)(C)C1CC(C(=O)O)CCC1O | hydrogenation of the C=O bond | -60 | -22 |
| CC(C)(C)C1CC(C(=O)O)CCC1=O + NO → CC(C)(C)C1CC(C(=O)O)CCC1=NO + O | oxime formation | -38 | -32 |
| CC(C)(C)C1CC(C(=O)O)CCC1=O + CN → CNC(=O)C1CCC(=O)C(C(C)(C)C)C1 + O | condensation of the acid with methylamine | -26 | -26 |
| CC(C)(C)C1CC(C(=O)O)CCC1=O + C#N → CC(C)(C)C1CC(C(=O)O)CCC1(O)C#N | addition of hydrogen cyanide to the carbonyl group | -38 | 11 |
| CC(C)(C)C1CC(C(=O)O)CCC1=O + CO → COC1(O)CCC(C(=O)O)CC1C(C)(C)C | addition of methanol to the carbonyl group | -20 | 36 |
| CC(C)(C)C1CC(C(=O)O)CCC1=O + ClCl → CC(C)(C)C1C(=O)CCC(C(=O)O)C1Cl + Cl | chlorination of a saturated carbon | -115 | -111 |
| CC(C)(C)C1CC(C(=O)O)CCC1=O + C → CC + CC(C)C1CC(C(=O)O)CCC1=O | exchange of groups with methane | 14 | 8 |
| CC(C)(C)C1CC(C2CC2)CCC1=O + ClCl → CC(C)(C)C1C(=O)CCC(C2CC2)C1Cl + Cl | chlorination of a saturated carbon | -110 | -105 |
| CC(C)(C)C1CC(C2CC2)CCC1=O + O → CC(C)(C)C1CC(C2CC2)CCC1(O)O | hydration of the carbonyl group | -6 | 47 |
| CC(C)(C)C1CC(C2CC2)CCC1=O + ClCl → CC(C)(C)C1(Cl)CC(C2CC2)CCC1=O + Cl | chlorination of a saturated carbon | -121 | -117 |
| CC(C)(C)C1CC(C2CC2)CCC1=O + CN → CN=C1CCC(C2CC2)CC1C(C)(C)C + O | imine formation with methylamine | 5 | 11 |
| CC(C)(C)C1CC(C2CC2)CCC1=O + [H][H] → CC(C)C1CCC(=O)C(C(C)(C)C)C1 | opening of the three-membered ring with hydrogen | -149 | -115 |
| CC(C)(C)C1CC(C2CC2)CCC1=O + C#N → CC(C)(C)C1CC(C2CC2)CCC1(O)C#N | addition of hydrogen cyanide to the carbonyl group | -30 | 20 |
| CC(C)(C)C1CC(C2CC2)CCC1=O + C → CC + CC(C)C1CC(C2CC2)CCC1=O | exchange of groups with methane | 14 | 8 |
| CC(C)(C)C1CC(C2CC2)CCC1=O + [H][H] → CC(C)(C)C1CC(C2CC2)CCC1O | hydrogenation of the C=O bond | -58 | -20 |
| CC(C)(C)C1CC(CN)CCC1=O + C → CC(C)C + CC1CC(CN)CCC1=O | exchange of groups with methane | 6 | -4 |
| CC(C)(C)C1CC(CN)CCC1=O + ClCl → CC(C)(C)C1CC(CN)CC(Cl)C1=O + Cl | chlorination of a saturated carbon | -123 | -121 |
| CC(C)(C)C1CC(CN)CCC1=O + ClCl → CC(C)(C)C1(Cl)CC(CN)CCC1=O + Cl | chlorination of a saturated carbon | -122 | -118 |
| CC(C)(C)C1CC(CN)CCC1=O + CN → CN=C1CCC(CN)CC1C(C)(C)C + O | imine formation with methylamine | 4 | 10 |
| CC(C)(C)C1CC(CN)CCC1=O + C#N → CC(C)(C)C1CC(CN)CCC1(O)C#N | addition of hydrogen cyanide to the carbonyl group | -39 | 10 |
| CC(C)(C)C1CC(CN)CCC1=O + CO → COC1(O)CCC(CN)CC1C(C)(C)C | addition of methanol to the carbonyl group | -26 | 32 |
| CC(C)(C)C1CC(CN)CCC1=O + [H][H] → CC(C)(C)C1CC(CN)CCC1O | hydrogenation of the C=O bond | -58 | -20 |
| CC(C)(C)C1CC(CN)CCC1=O + O → CC(C)(C)C1CC(CN)CCC1(O)O | hydration of the carbonyl group | -8 | 43 |